# Geometry (computed, isolated molecules, Å, at the energy minimum)

45
C14H23F3N2O3
C -1.9476 2.1912 -1.5499
H -0.8736 1.7823 -3.4027
C -0.2604 -0.6629 -2.8762
F -3.4507 -2.8531 1.6470
H 3.0233 0.4176 0.9544
C -1.0008 -0.6102 0.5011
H -2.2611 -0.3866 -1.2074
H -2.8521 1.9143 -2.1004
C 1.0960 -0.0995 1.7412
H 2.3947 2.0018 -0.7389
C -2.3359 -2.4833 1.0482
H -0.3920 -1.6543 -2.4359
H -0.3863 -1.4576 0.2015
C 1.3696 -0.1460 3.2425
H -1.1322 -0.4857 3.3155
O -0.8075 -0.7595 4.1811
H 2.4303 -0.3716 3.3856
O -2.2198 -1.1599 1.1165
O -1.8841 1.4432 -0.3424
C -0.3264 0.4010 -1.7808
N -0.3200 0.1633 1.4684
C 1.1704 -0.5171 -3.4503
C 2.0491 0.8996 1.0607
F -2.3750 -2.9318 -0.2230
H 1.6464 -1.4915 -3.5485
H 1.2777 -0.6360 -0.8080
H 1.1716 -0.0509 -4.4341
H -1.0374 -0.5342 -3.6292
F -1.3107 -3.1280 1.6288
H 2.1982 1.7511 1.7299
C -1.4344 0.1587 -0.7366
H 0.9429 -1.3307 4.9854
C -0.6898 1.8019 -2.3292
N 1.9354 0.3158 -2.4993
C 1.5786 1.4303 -0.2925
H 0.7612 2.1347 -0.1320
C 0.5308 -1.1722 3.9901
H 1.1869 0.8402 3.6776
H 1.9900 1.2610 -2.8599
H -0.5586 1.1420 1.3934
H -2.0021 3.2440 -1.2871
H 1.2927 -1.1012 1.3490
H 0.1099 2.5184 -2.1430
C 1.1341 0.3454 -1.2730
H 0.5691 -2.1338 3.4624

Structure: OCC[C@@H]1CC[C@@H]2NCC[C@]23CCO[C@@H]3[C@H](OC(F)(F)F)N1

45
C14H23F3N2O3
H 0.2363 -4.3044 0.0772
H 0.4374 5.0000 -1.7775
F -2.0175 0.8200 -3.2471
O -0.4870 -0.6923 -2.6550
H 2.3386 0.6540 0.2971
F -1.6928 -0.9591 -4.4203
C 0.6513 1.8837 -0.2435
H 2.2626 2.1551 1.1601
C 1.1164 3.2590 -0.7231
H 0.4306 -3.1673 2.1738
H -0.8578 3.9323 -1.2427
H 1.8088 -2.2202 1.5976
H 1.2540 3.8901 0.1583
C -0.1841 -0.1863 1.8006
H 0.7657 1.4114 2.7754
C 0.8587 -3.4133 0.0294
N 0.4445 1.0399 -1.4380
C -0.3087 -0.1900 -1.3279
H 1.8273 0.0410 2.5397
H -1.6814 -2.9707 0.8292
H 1.3464 0.8264 -1.8538
C 0.8145 -2.5858 1.3370
H -0.1926 -1.1350 3.5866
C -1.5622 -1.9138 1.0585
H 1.4566 -0.9754 -0.4586
N -0.8638 -0.6301 3.0193
C -1.6933 -0.4768 -3.1934
F -2.6713 -1.0796 -2.5030
C 0.3993 -1.2678 -0.5015
O 0.1521 3.4131 -2.9769
H 2.0931 3.1683 -1.2086
H -2.2212 -1.3627 0.3866
H -1.9008 -2.4701 3.1636
H 1.8774 -3.7102 -0.2232
C 1.0538 0.6431 2.0552
C 1.6475 1.3258 0.8078
H -0.0208 2.4702 -2.8642
H -0.3334 2.0208 0.2107
O 0.3335 -2.5806 -1.0204
H -0.9082 0.4706 1.3041
C -1.8947 -1.5795 2.5373
C -0.1084 -1.4355 0.9241
H -2.8780 -1.1188 2.6155
H -1.2803 0.0462 -0.8927
C 0.1517 3.9542 -1.6732

Structure: OCC[C@@H]1CC[C@@H]2NCC[C@]23CCO[C@H]3[C@H](OC(F)(F)F)N1

36
C12H19F3OS
H -1.1876 -2.0239 -0.1199
H -2.2231 -0.4507 -3.8355
H -2.0437 -2.6171 -2.6323
C 0.2916 0.4985 1.5553
C 2.7094 1.0841 2.1359
C -0.5508 -0.0896 -0.7990
H 1.7821 -1.4123 0.1376
C -1.6857 0.0425 -1.8202
H -0.4201 -1.3966 2.2569
C -1.2439 2.0945 0.3230
F -2.5212 2.2199 -0.0687
H 0.3535 0.3408 -1.2382
H -1.8977 1.0927 -2.0067
H 2.0941 2.3984 3.4325
F -0.4925 2.7138 -0.6011
H 3.5688 1.6662 1.7924
O 2.3343 1.4697 3.4502
C -1.1555 -2.1208 -3.0284
H -0.0423 0.9560 2.4861
H 1.2776 -1.1316 2.5741
H -1.7398 0.1817 0.9737
H -2.5974 -0.3897 -1.3933
C 0.4992 -0.9907 1.8252
H 1.9386 0.8531 0.1682
C 1.5766 1.2191 1.1312
H 1.3651 2.2814 0.9912
F -1.1327 2.8128 1.4513
S 0.2529 -2.4866 -1.9632
H 0.9462 -2.8192 0.7647
C -0.2628 -1.5661 -0.4914
H 3.0352 0.0489 2.2206
C -1.3852 -0.6262 -3.1570
H -0.5016 -0.1668 -3.6051
C -0.8503 0.6402 0.5289
H -0.9221 -2.5713 -3.9922
C 0.8309 -1.7553 0.5532

Structure: OCC[C@@H]1CC[C@@H]2SCCC[C@H]2[C@@H]1C(F)(F)F

36
C12H19F3OS
H 0.9413 -2.3288 2.1006
C 0.1363 -0.6406 -0.8246
C 0.8683 -0.1770 2.0187
C 0.9897 0.9527 1.0016
H -0.1167 -0.1196 2.4905
C -0.1837 3.2649 -0.6277
H -0.9746 0.8235 0.2223
H 0.4816 4.6257 0.9260
C 0.1684 1.9000 -1.2074
C 0.7420 3.6520 0.5131
H 0.2722 -2.7069 -0.2537
O -2.5940 -1.9491 -1.2798
C 0.0391 0.7660 -0.1871
H 2.0648 -1.6141 0.9608
C 1.3458 -0.8351 -1.7244
C -1.3887 -1.8972 0.7909
C 1.0512 -1.5364 1.3578
H -0.4776 1.6875 -2.0607
H 1.7767 3.7004 0.1673
F 1.2266 -0.1502 -2.8719
C 0.0360 -1.7596 0.2342
F 1.5062 -2.1204 -2.0775
H -3.1753 -2.4672 -1.8380
H -1.8378 -0.9251 0.9984
H -1.8881 -3.6564 -0.3333
H -1.3317 -2.4220 1.7482
C -2.3343 -2.6872 -0.0891
H -0.7090 -0.7499 -1.5046
H -3.2670 -2.8675 0.4520
H 2.0193 1.0087 0.6424
H -0.1106 4.0178 -1.4161
F 2.5085 -0.4482 -1.1705
H 1.6054 -0.0331 2.8097
S 0.6335 2.4929 1.8922
H 1.1910 1.9356 -1.5911
H -1.2152 3.2638 -0.2692

Structure: OCC[C@@H]1CC[C@@H]2SCCC[C@H]2[C@H]1C(F)(F)F

36
C12H19F3OS
C 0.8748 -1.3473 3.1108
H -1.3586 1.3612 -0.3625
H 1.3851 -2.0649 1.1600
H 0.0344 -0.8690 3.6180
H -0.3114 -2.2417 1.5552
F 0.3720 -2.6726 -0.9646
C 0.5403 -1.5646 1.6398
H -1.8354 1.9485 -2.5805
H -0.5669 0.2484 1.4626
H 2.9845 -0.9723 2.8321
F -0.0009 -1.4244 -2.6621
O -3.5219 0.3994 -1.2342
H 0.4369 2.5817 0.7515
C 2.1172 -0.4911 3.2884
F 1.7373 -1.0822 -1.4493
C -2.7632 0.0458 -2.3883
H 1.2629 1.3035 -1.8959
H -1.3269 -1.0175 -0.3646
H 0.2658 2.7270 -1.6652
C -0.7155 0.8989 -1.1171
H 1.0380 -2.3167 3.5874
S 1.9056 1.1548 2.5793
C 0.5356 1.7652 -1.2244
H 2.2825 0.1911 0.4323
H 2.0620 2.5781 0.0849
C -0.3873 -0.4774 -0.5072
H -0.9115 0.6258 -3.2684
H -4.3400 -0.0989 -1.2451
C 0.2239 -0.2621 0.9014
H -3.3462 0.2151 -3.2969
H 2.3404 -0.3288 4.3421
H -2.4933 -1.0128 -2.3563
C 1.4272 0.6902 0.8903
C -1.5242 0.9145 -2.4152
C 1.1421 1.9963 0.1537
C 0.4348 -1.4012 -1.3922

Structure: OCC[C@@H]1CC[C@H]2SCCC[C@@H]2[C@@H]1C(F)(F)F

36
C12H19F3OS
S -1.6410 2.0566 2.2246
O 1.1708 -3.2068 -0.9146
H -3.8229 2.7402 1.6912
H -0.1571 1.8044 -0.3215
H 1.2402 -3.0803 -1.8630
H 0.5552 0.5691 3.1256
C -2.9569 2.0415 -0.1700
C 2.3751 -2.7441 -0.3192
C -0.6684 0.8591 -0.1105
H -2.5738 -0.0401 -0.5546
C 0.6451 0.6987 2.0462
C 1.6242 -0.2609 -0.0771
H 2.0338 0.7359 -0.2798
F 1.1288 -0.9924 -2.8167
H 1.1201 1.6689 1.8747
H -0.2562 -1.2542 -0.4653
H -2.0131 1.0595 -1.7925
H 2.2611 -2.9403 0.7452
F 0.4281 1.0291 -2.6655
H 3.2250 -3.3391 -0.6656
H 3.5921 -1.0497 -0.0095
H 2.4837 -0.4042 1.8873
C 0.2043 -0.2923 -0.7004
H -2.4996 3.0093 -0.3863
C 1.4880 -0.4029 1.4394
C -2.0772 0.9225 -0.7175
F -0.9633 -0.6236 -2.7450
C 0.2030 -0.2166 -2.2222
H -3.9166 2.0107 -0.6916
H 2.9213 -1.1180 -1.6128
C -0.7368 0.7122 1.4152
C -3.1939 1.9310 1.3228
H -1.2516 -0.2260 1.6529
H -3.6807 0.9856 1.5715
C 2.6763 -1.2724 -0.5659
H 1.0332 -1.3701 1.6705

Structure: OCC[C@@H]1CC[C@H]2SCCC[C@@H]2[C@H]1C(F)(F)F